Vibrations (calculated, isolated molecules, harmonic)

OB(O)[C@@H]1C=C(Br)C1, C4H6BBrO2

Harmonic vibrations (cm^-1): 45, 60, 171, 239, 271, 291, 380, 427, 522, 560, 609, 687, 729, 851, 872, 899, 955, 978, 1035, 1041, 1082, 1131, 1184, 1196, 1223, 1269, 1381, 1448, 1482, 1618, 3068, 3088, 3129, 3221, 3846, 3851
Zero-point energy: 64.1 kcal/mol
Entropy at 298.15 K (vibrations below 60 cm^-1 counted as 60): 388.1 J/(mol K)
Rotational constants (GHz): 4.617, 0.542, 0.522

OB(O)[C@@H]1C=C(c2ccccc2)C1, C10H11BO2

Harmonic vibrations (cm^-1): 39, 41, 45, 128, 134, 198, 266, 289, 385, 408, 410, 452, 509, 540, 563, 613, 625, 688, 693, 703, 731, 776, 854, 861, 906, 912, 930, 965, 982, 988, 1005, 1015, 1036, 1043, 1046, 1072, 1094, 1101, 1173, 1192, 1196, 1205, 1211, 1270, 1306, 1333, 1360, 1378, 1444, 1479, 1484, 1528, 1622, 1644, 1665, 3047, 3078, 3105, 3175, 3177, 3183, 3189, 3198, 3209, 3841, 3851
Zero-point energy: 120.9 kcal/mol
Entropy at 298.15 K (vibrations below 60 cm^-1 counted as 60): 447.5 J/(mol K)
Rotational constants (GHz): 2.432, 0.354, 0.341

OB(O)[C@@H]1C=C(c2ccncc2)C1, C9H10BNO2

Harmonic vibrations (cm^-1): 38, 41, 45, 125, 133, 196, 265, 287, 382, 384, 409, 452, 511, 556, 560, 610, 675, 688, 694, 729, 756, 830, 867, 883, 909, 916, 965, 979, 984, 1004, 1006, 1036, 1041, 1076, 1087, 1096, 1105, 1192, 1204, 1210, 1239, 1250, 1281, 1316, 1365, 1378, 1444, 1445, 1481, 1526, 1597, 1635, 1667, 3050, 3080, 3109, 3173, 3175, 3185, 3193, 3195, 3848, 3849
Zero-point energy: 113.5 kcal/mol
Entropy at 298.15 K (vibrations below 60 cm^-1 counted as 60): 446.8 J/(mol K)
Rotational constants (GHz): 2.508, 0.349, 0.338

OC1=C[C@@H](F)C1, C4H5FO

Harmonic vibrations (cm^-1): 134, 336, 416, 462, 485, 499, 686, 789, 839, 969, 1002, 1022, 1074, 1143, 1153, 1209, 1260, 1275, 1371, 1440, 1486, 1692, 3074, 3097, 3137, 3234, 3821
Zero-point energy: 53.0 kcal/mol
Entropy at 298.15 K (vibrations below 60 cm^-1 counted as 60): 309.9 J/(mol K)
Rotational constants (GHz): 10.127, 2.405, 2.132

O[C@@H]1C=C(c2ccc(Cl)cc2)C1, C10H9ClO

Harmonic vibrations (cm^-1): 51, 53, 101, 119, 242, 274, 284, 324, 391, 411, 431, 478, 486, 526, 559, 640, 720, 743, 790, 840, 844, 863, 929, 958, 967, 983, 1007, 1034, 1050, 1097, 1118, 1119, 1134, 1194, 1203, 1214, 1270, 1279, 1305, 1317, 1340, 1429, 1434, 1482, 1527, 1610, 1637, 1663, 3050, 3094, 3108, 3188, 3188, 3196, 3213, 3215, 3822
Zero-point energy: 102.3 kcal/mol
Entropy at 298.15 K (vibrations below 60 cm^-1 counted as 60): 429.4 J/(mol K)
Rotational constants (GHz): 3.599, 0.310, 0.290

OCC1=C[C@@H](F)C1, C5H7FO

Harmonic vibrations (cm^-1): 88, 130, 173, 276, 370, 383, 451, 508, 706, 800, 865, 960, 964, 1005, 1020, 1065, 1095, 1147, 1186, 1222, 1224, 1250, 1296, 1374, 1384, 1430, 1482, 1497, 1681, 3006, 3062, 3079, 3090, 3124, 3224, 3836
Zero-point energy: 70.7 kcal/mol
Entropy at 298.15 K (vibrations below 60 cm^-1 counted as 60): 347.4 J/(mol K)
Rotational constants (GHz): 7.484, 1.420, 1.276